**Heats of reaction (computed, gas phase, 298.15 K, ±0.04 eV)**

reaction,type,reaction enthalpy (eV),Gibbs energy of reaction (eV)
CC(CN(C)C)c1ccccc1 + ClCl ⇌ CC(CN(C)C)c1ccccc1Cl + Cl,chlorination of the aromatic ring,-1.291,-1.251
CC(CN(C)C)c1ccccc1 + O[N+](=O)[O-] ⇌ CC(CN(C)C)c1cccc([N+](=O)[O-])c1 + O,nitration of the aromatic ring with nitric acid,-1.355,-1.281
CC(CN(C)C)c1ccccc1 + ClCl ⇌ CN(C)CC(C)(Cl)c1ccccc1 + Cl,chlorination of a saturated carbon,-1.322,-1.271
CC(CN(C)C)c1ccccc1 + O[N+](=O)[O-] ⇌ CC(CN(C)C)c1ccc([N+](=O)[O-])cc1 + O,nitration of the aromatic ring with nitric acid,-1.351,-1.287
CC(=O)Oc1ccnc(N)n1 + O[N+](=O)[O-] ⇌ CC(=O)Oc1cc([N+](=O)[O-])nc(N)n1 + O,nitration of the aromatic ring with nitric acid,-1.172,-1.122
CC(=O)Oc1ccnc(N)n1 + O ⇌ CC(=O)O + Nc1nccc(O)n1,hydrolysis of the C(=O)-O bond,-0.379,-0.423
CC(=O)Oc1ccnc(N)n1 + ClCl ⇌ Nc1nccc(OC(=O)CCl)n1 + Cl,chlorination of a saturated carbon,-0.979,-0.944
CC(=O)Oc1ccnc(N)n1 + C ⇌ CC + Nc1nccc(OC=O)n1,exchange of groups with methane,0.398,0.373
CC(C)c1nc2ccc(-c3ccccc3)cc2[nH]1 + ClCl ⇌ CC(C)c1nc2ccc(-c3ccccc3Cl)cc2[nH]1 + Cl,chlorination of the aromatic ring,-1.201,-1.169
CC(C)c1nc2ccc(-c3ccccc3)cc2[nH]1 + O[N+](=O)[O-] ⇌ CC(C)c1nc2ccc(-c3cccc([N+](=O)[O-])c3)cc2[nH]1 + O,nitration of the aromatic ring with nitric acid,-1.349,-1.278
CC(C)c1nc2ccc(-c3ccccc3)cc2[nH]1 + C ⇌ CC + CCc1nc2ccc(-c3ccccc3)cc2[nH]1,exchange of groups with methane,0.185,0.130
CC(C)c1nc2ccc(-c3ccccc3)cc2[nH]1 + C ⇌ CCC + Cc1nc2ccc(-c3ccccc3)cc2[nH]1,exchange of groups with methane,0.167,0.063
O=CCOc1cccc(C(=O)O)c1 + C ⇌ CC=O + COc1cccc(C(=O)O)c1,exchange of groups with methane,0.041,-0.054
O=CCOc1cccc(C(=O)O)c1 + NO ⇌ O=C(O)c1cccc(OCC=NO)c1 + O,oxime formation,-0.608,-0.522
O=CCOc1cccc(C(=O)O)c1 + O[N+](=O)[O-] ⇌ O=CCOc1cccc(C(=O)O)c1[N+](=O)[O-] + O,nitration of the aromatic ring with nitric acid,-0.842,-0.793
O=CCOc1cccc(C(=O)O)c1 + ClCl ⇌ O=CCOc1cccc(C(=O)O)c1Cl + Cl,chlorination of the aromatic ring,-0.930,-0.920
O=CN1CCC(COc2cnn(CO)n2)OC1F + OO ⇌ O=C(O)N1CCC(COc2cnn(CO)n2)OC1F + O,oxidation of the C(=O)-H group with hydrogen peroxide,-3.560,-3.487
O=CN1CCC(COc2cnn(CO)n2)OC1F ⇌ O=CN1CCC(COc2cnn(C=O)n2)OC1F + [H][H],loss of hydrogen from the alcohol,0.701,0.357
O=CN1CCC(COc2cnn(CO)n2)OC1F + C ⇌ CC1CCN(C=O)C(F)O1 + COc1cnn(CO)n1,exchange of groups with methane,0.142,0.014
O=CN1CCC(COc2cnn(CO)n2)OC1F + O[N+](=O)[O-] ⇌ O=CN1CCC(COc2nn(CO)nc2[N+](=O)[O-])OC1F + O,nitration of the aromatic ring with nitric acid,-0.926,-0.856
SC1CCC(c2ccncc2)C1 + ClCl ⇌ SC1CCC(c2ccnc(Cl)c2)C1 + Cl,chlorination of the aromatic ring,-1.353,-1.320
SC1CCC(c2ccncc2)C1 + ClCl ⇌ SC1CCC(c2ccncc2)C1Cl + Cl,chlorination of a saturated carbon,-1.350,-1.344
SC1CCC(c2ccncc2)C1 + ClCl ⇌ SC1CCC(c2ccncc2Cl)C1 + Cl,chlorination of the aromatic ring,-1.229,-1.234
SC1CCC(c2ccncc2)C1 + O[N+](=O)[O-] ⇌ O=[N+]([O-])c1cnccc1C1CCC(S)C1 + O,nitration of the aromatic ring with nitric acid,-1.119,-1.061